Calculated electron affinities of radicals (gas phase, 298.15 K, from a machine-learned potential, ±0.6 kcal/mol)

radical: anion; electron affinity (kcal/mol)
- [CH2]C(=O)NCC(=O)c1cccc(N)c1: [CH2-]C(=O)NCC(=O)c1cccc(N)c1; 45.3
- CC(=O)N[CH]C(=O)c1cccc(N)c1: CC(=O)N[CH-]C(=O)c1cccc(N)c1; 46.4
- CC(=O)NCC(=O)c1cccc([NH])c1: CC(=O)NCC(=O)c1cccc([NH-])c1; 50.4
- CC(=O)[N]CC(=O)c1cccc(N)c1: CC(=O)[N-]CC(=O)c1cccc(N)c1; 74.7
- OCOC1=N[N]N=N1: OCOc1nn[n-]n1; 91.7